## Conformers (computed, isolated molecules, atoms numbered as in the SMILES, hydrogens last, from a machine-learned potential, ±0.1 kcal/mol)

### c1ccc(Cc2ccc3cc[nH]c3c2)cc1

conformer: shape, energy above the lowest (kcal/mol)
1: C3-C4-C5-C6 134°; C4-C5-C6-C7 -62°, 0.00
2: C3-C4-C5-C6 -60°; C4-C5-C6-C7 -63°, 0.05
3: C3-C4-C5-C6 -120°; C4-C5-C6-C7 -121°, 0.19
4: C3-C4-C5-C6 -177°; C4-C5-C6-C7 -86°, 0.28

### O=C(Oc1cnncn1)c1cnc2c(c1)CCN2

1: O1-C2-O3-C4 -3°; C2-O3-C4-C5 -45°; O1-C2-C10-C11 -179°, 0.00
2: O1-C2-O3-C4 5°; C2-O3-C4-C5 44°; O1-C2-C10-C11 -179°, 0.02
3: O1-C2-O3-C4 4°; C2-O3-C4-C5 47°; O1-C2-C10-C11 1°, 0.23
4: O1-C2-O3-C4 13°; C2-O3-C4-C5 -124°; O1-C2-C10-C11 -180°, 0.77

### C1CC[C@H]2CNCC[C@H]3CC[C@]32CC1

1: differs in other angles, 0.00
2: differs in other angles, 0.68
3: differs in other angles, 1.48
4: differs in other angles, 2.71
5: differs in other angles, 3.81

### C1CC[C@H]2CNCC[C@H]3CC[C@@]32CC1

1: differs in other angles, 0.00
2: differs in other angles, 0.76
3: differs in other angles, 1.12
4: differs in other angles, 2.05
5: differs in other angles, 3.07